Distorted molecules, calculated forces (eV/Å, ±0.009) and positions (Å). Atoms in the order of the SMILES, hydrogens last

CN(C)/C=C\C=C\CF

Energy above the relaxed shape: 7.482 eV

21
forces, positions
C 5.451 9.164 5.115 0.349 -0.607 -3.314
N -2.430 -14.417 -4.580 0.680 -0.192 -1.864
C -4.141 6.043 8.002 0.614 0.997 -1.505
C 3.038 7.729 4.312 0.055 -1.329 -1.028
C -1.626 -6.414 -6.508 0.074 -1.149 0.425
C -1.881 0.024 4.413 -0.127 -0.054 1.188
C -0.698 7.909 0.560 -0.641 -0.387 2.418
C 2.664 -2.262 2.256 -1.114 0.871 3.311
F -1.224 -1.286 -1.510 -0.104 1.158 4.547
H 0.710 0.452 -0.772 0.996 0.006 -3.892
H -7.547 2.062 -1.695 -0.521 -0.372 -3.577
H 2.107 -9.855 -1.532 0.505 -1.476 -3.532
H 3.260 -0.729 -0.683 -0.581 1.475 -1.244
H 2.571 3.975 -4.148 1.262 1.605 -1.894
H -1.818 0.246 0.402 1.311 1.015 -0.588
H 0.411 -3.441 -1.787 0.317 -2.247 -1.315
H 1.310 3.078 0.059 -0.322 -2.264 0.776
H 0.206 0.357 -0.768 -0.111 0.986 0.985
H 0.071 -4.338 1.541 -0.609 -1.181 3.000
H 0.617 0.203 -1.408 -2.031 0.808 3.949
H -1.051 1.499 -1.267 -0.734 1.748 2.886

CC(=O)CC[C@H](N)Cl

Energy above the relaxed shape: 1.012 eV

18
forces, positions
C -3.027 -1.601 7.058 -2.403 -0.212 0.372
C 2.018 0.906 -1.245 -1.123 0.317 0.772
O -0.670 -0.244 -0.061 -0.595 0.339 1.863
C 0.679 0.304 0.055 -0.443 0.891 -0.457
C 0.053 0.106 -0.118 1.073 0.951 -0.339
C -0.002 0.009 -0.004 1.707 -0.388 -0.655
N -0.026 0.015 0.008 1.167 -1.435 0.129
Cl -0.004 -0.009 0.002 3.532 -0.192 -0.461
H -0.837 1.376 -1.470 -3.109 0.426 -0.031
H 0.376 -1.432 -1.287 -2.402 -1.182 0.000
H 1.362 0.572 -2.988 -2.972 -0.452 1.519
H 0.004 0.019 -0.012 -0.852 1.898 -0.582
H 0.023 0.010 0.032 -0.754 0.324 -1.337
H 0.000 0.003 0.014 1.346 1.244 0.675
H 0.026 -0.016 0.013 1.485 1.694 -1.019
H 0.002 0.005 0.001 1.604 -0.638 -1.708
H 0.012 -0.003 0.003 1.212 -1.225 1.117
H 0.010 -0.019 -0.001 1.622 -2.316 -0.052

CC(=O)NCNC(=O)CN

Energy above the relaxed shape: 1.723 eV

21
forces, positions
C 4.908 1.381 -2.511 0.604 -0.168 -3.296
C -5.245 -2.535 6.382 -0.368 0.053 -2.332
O 2.506 2.967 -1.260 -1.297 -0.830 -2.109
N 2.092 0.225 -1.112 -0.242 1.082 -1.393
C -2.143 1.710 -0.873 -1.080 1.171 -0.227
N 2.834 -4.467 3.660 -0.821 0.373 0.861
C -2.156 -0.879 -1.801 0.466 0.546 1.521
O -0.534 -1.368 0.926 1.176 1.511 1.238
C -1.421 3.599 -0.135 0.811 -0.671 2.486
N 1.636 -1.165 -1.562 -0.279 -1.582 2.702
H -0.027 -0.284 -0.572 0.164 -0.003 -4.264
H -0.762 0.503 0.008 1.103 -1.156 -3.240
H -1.518 -1.301 -0.160 1.471 0.616 -3.218
H -1.598 -0.791 -0.358 0.692 1.560 -1.297
H 0.081 -0.636 -0.954 -1.083 2.214 0.182
H 0.173 0.587 -0.492 -2.097 0.868 -0.498
H 1.164 3.125 -0.408 -1.198 -0.672 0.942
H 1.530 -1.568 -1.298 1.672 -1.075 2.094
H -0.132 0.189 1.133 1.218 -0.147 3.328
H -0.120 -0.290 -0.157 0.120 -2.460 2.992
H -1.269 1.002 1.543 -0.882 -1.329 3.415